Geometry (computed, gas phase, Å, at the energy minimum)

33
C14H16O2S
H 1.451 -0.338 -1.969
C 0.087 2.637 -0.886
H 2.371 3.872 -3.735
H -0.420 -3.153 4.178
C 0.975 4.459 -2.220
H 0.178 -4.369 0.133
C 0.136 -1.789 -0.206
C 0.814 0.269 -1.333
C 1.023 5.924 -2.545
S -2.174 -4.215 3.015
H 1.820 6.142 -3.252
C 1.726 3.532 -2.935
H 0.782 -2.351 -0.875
C 0.156 3.986 -1.189
C 0.089 -0.362 -0.388
H -0.565 0.195 0.273
C -1.072 -4.703 1.742
H -0.436 4.689 -0.617
O -3.003 -5.348 3.302
H 0.082 6.255 -2.986
C 1.661 2.177 -2.634
C -0.572 -2.453 0.735
H -0.907 -5.771 1.724
H 2.255 1.473 -3.203
C -1.111 -3.961 4.403
H -0.558 2.310 -0.083
C 0.843 1.702 -1.607
H -1.233 -1.917 1.401
C -0.473 -3.887 0.855
O -2.770 -2.949 2.697
H -1.763 -3.690 5.232
H -0.583 -4.885 4.622
H 1.191 6.518 -1.647

Structure: Cc1ccc(/C=C/C=C/C=C\S(C)(=O)=O)cc1

38
C16H22
C 0.727 1.549 0.629
C -1.054 -0.055 0.517
C -3.674 0.804 3.182
H -4.629 0.365 3.471
H 1.882 -1.615 -3.062
H 2.377 1.011 -1.529
H 0.327 -1.245 -1.353
C 0.166 0.412 0.033
H -2.174 -1.480 3.335
C -4.072 0.020 0.864
C -2.876 -1.443 2.502
H -1.479 -0.937 0.053
H 4.695 0.844 -3.358
H -3.826 -1.865 2.833
C 3.916 -1.091 -2.613
H -3.855 1.841 2.898
H 5.595 -2.108 -3.658
C 0.065 2.181 1.665
C -1.742 0.571 1.563
H 0.501 3.058 2.125
H 2.452 -0.131 -3.812
H -1.648 2.220 2.942
C -1.160 1.702 2.131
C 1.879 0.078 -1.771
H -2.486 -2.074 1.705
H 5.846 -0.034 -2.253
H -4.240 1.040 0.517
C -3.077 0.001 2.029
H -5.029 -0.398 1.181
H -3.023 0.793 4.057
C 2.479 -0.717 -2.888
H 4.066 -1.701 -1.732
C 4.850 -1.335 -3.761
C 4.998 -0.096 -2.918
H 4.450 -1.216 -4.757
H 1.680 1.929 0.289
C 0.804 -0.309 -1.076
H -3.710 -0.568 0.021

Structure: CC(C)(C)c1cccc(/C=C/CC2CC2)c1

21
C6H10BNO3
H 1.065 2.068 -1.080
B -0.083 -0.967 2.155
C 0.806 1.324 -1.831
O -0.506 -1.664 3.244
O -0.490 0.999 0.610
H -0.985 0.334 -2.541
H -1.843 0.375 2.060
C -0.687 0.993 -1.727
C 2.304 -0.853 -1.467
H 2.896 -1.723 -1.320
H -1.257 1.919 -1.814
C 1.644 0.141 -1.638
H 1.014 1.757 -2.810
H -0.371 1.182 2.609
N -1.738 -0.706 -0.228
H -0.020 -2.484 3.347
C -1.037 0.335 -0.421
H 1.157 -0.932 0.635
O 0.947 -1.453 1.416
H -2.051 -1.088 -1.114
C -0.766 0.442 1.913

Structure: C#CCCC(=N)OCB(O)O

50
C20H26F2OSi
H 0.893 -4.065 -4.696
C -2.426 -0.736 2.478
H 3.238 1.892 3.347
H 1.884 4.459 2.414
F -2.382 -2.732 -3.936
H 0.771 3.144 0.480
H -2.177 -2.111 -1.576
C -4.106 -1.214 -0.016
C 1.644 2.485 0.472
H 0.946 0.948 3.474
H -2.109 2.130 0.883
F -1.995 -4.365 -2.544
C 1.168 -1.503 -1.793
H 3.753 2.596 0.888
H 3.265 -1.429 -2.297
C 2.877 3.250 0.944
C 1.351 1.320 1.405
H 3.601 4.252 2.717
H 3.071 4.090 0.277
C -1.125 -0.772 -0.309
H 2.242 -0.141 -0.525
H 2.218 2.927 4.328
H -3.843 1.848 1.080
O 0.147 0.650 1.034
C 2.310 -1.874 -2.545
C 0.965 -3.353 -3.885
C -0.089 -2.075 -2.107
Si -2.648 -0.278 0.682
C -2.957 1.556 0.512
C 1.271 -0.565 -0.735
H 3.091 -3.058 -4.136
C 1.153 1.803 2.829
H -2.226 -1.803 2.585
H -1.593 -0.188 2.918
C -1.449 -3.658 -3.574
H -3.329 -0.506 3.047
C 2.702 3.734 2.379
C 0.156 -0.218 -0.014
H -1.319 -4.341 -4.412
H 1.771 2.132 -0.552
H -5.012 -0.943 0.530
H 2.180 0.604 1.389
C 2.380 2.570 3.311
H 0.272 2.451 2.852
C -0.160 -3.012 -3.176
C -1.216 -1.680 -1.338
H -3.977 -2.293 0.074
C 2.215 -2.780 -3.568
H -4.273 -0.982 -1.069
H -3.123 1.829 -0.531

Structure: C[Si](C)(C)c1cc2c(C(F)F)cccc2cc1OC1CCCCC1